Enthalpies of isomers (calculated, gas phase, 298.15 K, machine-learned potential, ±1.4 kJ/mol):

C6H10F2O:

isomer	enthalpy above the lowest of these (kJ/mol)
C/C(=C\C(F)F)CCO	0.0
CC(C)[C@H]1O[C@@H]1C(F)F	34.8
C=CCCOCC(F)F	49.8
COC[C@H]1C[C@@H]1C(F)F	68.7

C13H12ClF:

isomer	enthalpy above the lowest of these (kJ/mol)
Fc1ccc(/C=C/C=C/C=C/CCl)cc1	0.0
Fc1ccc(/C=C/C=C/C=C\CCl)cc1	5.9
Fc1ccc(/C=C/C=C\C=C\CCl)cc1	6.4
Fc1ccc(/C=C/C=C\C=C/CCl)cc1	13.1